Electron affinities of radicals, computed (isolated molecules, 298.15 K, ±0.5 kcal/mol)

radical: anion, electron affinity (kcal/mol)
- [CH2]S(=O)(=O)c1nccc(C2CC2)n1: [CH2-]S(=O)(=O)c1nccc(C2CC2)n1, 53.1
- CS(=O)(=O)c1ccnc(C[O])n1: CS(=O)(=O)c1ccnc(C[O-])n1, 59.3
- [CH2]S(=O)(=O)c1ccncn1: [CH2-]S(=O)(=O)c1ccncn1, 62.3
- [CH2]S(=O)(=O)c1ccnc(C2CO2)n1: [CH2-]S(=O)(=O)c1ccnc(C2CO2)n1, 63.2
- [CH2]S(=O)(=O)c1ccnc(CO)n1: [CH2-]S(=O)(=O)c1ccnc(CO)n1, 66.7
- [CH2]S(=O)(=O)c1ccnc(Cl)n1: [CH2-]S(=O)(=O)c1ccnc(Cl)n1, 67.1
- [CH2]S(=O)(=O)c1ccnc(C(N)=O)n1: [CH2-]S(=O)(=O)c1ccnc(C(N)=O)n1, 68.2
- [CH2]S(=O)(=O)c1ccnc(C#N)n1: [CH2-]S(=O)(=O)c1ccnc(C#N)n1, 71.6
- CS(=O)(=O)c1ccnc(C([NH])=O)n1: CS(=O)(=O)c1ccnc(C([NH-])=O)n1, 80.2